Calculated positions (Å) and forces (eV/Å, ±0.009), a distorted molecule. Atoms in the order of the SMILES, hydrogens last

Nc1ccc([C@H]2CC[C@H](O)C2=O)cc1

Energy above the relaxed shape: 7.610 eV

{"atoms": ["N", "C", "C", "C", "C", "C", "C", "C", "C", "O", "C", "O", "C", "C", "H", "H", "H", "H", "H", "H", "H", "H", "H", "H", "H", "H", "H"],
 "positions": [[-2.007, 2.239, -3.503], [-1.379, 1.432, -2.461], [-0.434, 0.29, -2.965], [-0.02, -0.4, -1.916], [-0.006, -0.054, -0.742], [0.915, -0.734, 0.406], [1.886, 0.022, 1.077], [2.031, -0.815, 2.513], [0.468, -1.068, 2.823], [0.279, -2.03, 3.683], [-0.026, -1.33, 1.595], [-0.995, -2.269, 1.372], [-0.63, 1.126, -0.334], [-1.381, 1.911, -1.134], [-2.977, 2.724, -3.132], [-2.322, 1.718, -4.401], [-0.746, -0.004, -4.054], [0.627, -1.278, -2.344], [1.378, -1.595, -0.31], [2.808, -0.001, 0.724], [1.599, 1.125, 1.342], [2.453, -1.75, 2.312], [2.375, -0.335, 3.234], [0.068, -0.085, 3.103], [-0.356, -2.511, 3.481], [-0.774, 1.441, 0.751], [-2.011, 2.621, -0.927]],
 "forces": [[-3.631, -0.109, 0.329], [1.669, -0.145, -4.0], [-7.181, 5.272, -1.962], [4.317, -7.328, -10.39], [1.791, 3.409, 12.841], [-4.881, -3.507, -4.325], [-0.899, 2.513, 6.283], [-6.052, -1.549, -7.106], [3.912, 3.334, 1.638], [8.419, 4.296, 6.279], [-5.26, -6.198, -8.733], [4.865, 5.056, 1.24], [-0.968, 0.53, 3.704], [2.594, -4.866, -4.471], [3.278, -1.575, -1.064], [0.971, 0.846, 2.291], [1.444, 0.171, 2.251], [-1.085, 0.892, 1.59], [-0.901, 1.308, 2.42], [3.954, 0.276, -2.174], [0.341, -1.971, -0.588], [0.845, -1.318, -0.122], [3.601, 4.132, 6.088], [0.026, 0.316, 0.425], [-9.19, -6.88, -3.068], [0.993, -0.89, -1.1], [-2.974, 3.986, 1.726]]}

Bond to hydrogen, length, relaxed length, force on H away from its neighbour:
N1–H15 1.146 1.007 -3.785
N1–H16 1.085 1.006 -2.584
C3–H17 1.170 1.082 -2.522
C4–H18 1.172 1.082 -1.848
C6–H19 1.212 1.094 -2.704
C7–H20 0.988 1.087 4.462
C7–H21 1.170 1.092 -2.075
C8–H22 1.045 1.092 1.543
C8–H23 0.932 1.087 8.167
C9–H24 1.098 1.103 0.382
O10–H25 0.822 0.965 11.882
C13–H26 1.139 1.084 -1.420
C14–H27 0.972 1.082 5.209